Vibrations, calculated (gas phase, harmonic):

C[Si](C)(C)[C@@H]1C[C@@H]2CCCC[C@]2(CC2CCCCCC2)C1, C20H38Si:

Harmonic vibrations (cm^-1): 18, 33, 42, 61, 63, 85, 118, 140, 146, 159, 163, 167, 170, 175, 188, 200, 212, 219, 239, 258, 286, 304, 329, 333, 354, 364, 372, 383, 409, 441, 452, 475, 507, 509, 571, 585, 611, 632, 674, 696, 699, 707, 745, 746, 762, 780, 804, 807, 827, 844, 852, 858, 858, 864, 878, 881, 892, 905, 911, 927, 943, 956, 974, 1004, 1019, 1023, 1040, 1044, 1052, 1059, 1062, 1069, 1079, 1096, 1105, 1117, 1138, 1141, 1172, 1174, 1193, 1209, 1221, 1225, 1237, 1248, 1258, 1268, 1279, 1284, 1286, 1287, 1293, 1297, 1304, 1312, 1314, 1323, 1330, 1336, 1350, 1362, 1367, 1375, 1375, 1380, 1386, 1390, 1393, 1394, 1399, 1403, 1403, 1408, 1458, 1460, 1460, 1471, 1471, 1477, 1484, 1485, 1486, 1489, 1492, 1494, 1495, 1496, 1501, 1503, 1508, 1512, 1513, 2993, 3002, 3004, 3006, 3009, 3010, 3012, 3014, 3020, 3020, 3021, 3022, 3023, 3023, 3024, 3025, 3026, 3026, 3033, 3046, 3048, 3054, 3056, 3059, 3062, 3069, 3072, 3073, 3073, 3078, 3082, 3084, 3103, 3104, 3105, 3106, 3107, 3107
Zero-point energy: 1429 kJ/mol
Entropy at 298.15 K (vibrations below 60 cm^-1 counted as 60): 669.1 J/(mol K)
Rotational constants (GHz): 0.359, 0.180, 0.147

C[Si](C)(C)[C@@H]1C[C@H]2CCCC[C@]2(CC2CCCCCC2)C1, C20H38Si:

Harmonic vibrations (cm^-1): 27, 34, 46, 64, 68, 103, 126, 140, 141, 157, 161, 171, 173, 179, 199, 207, 214, 228, 249, 261, 284, 305, 318, 321, 332, 362, 384, 402, 450, 456, 474, 491, 506, 523, 552, 558, 600, 629, 674, 696, 698, 706, 741, 754, 762, 769, 799, 816, 831, 850, 853, 855, 858, 863, 868, 874, 892, 896, 938, 938, 955, 962, 975, 977, 996, 1010, 1027, 1030, 1041, 1070, 1071, 1082, 1088, 1106, 1112, 1123, 1136, 1139, 1153, 1168, 1177, 1204, 1221, 1226, 1235, 1240, 1253, 1257, 1274, 1285, 1285, 1288, 1292, 1293, 1302, 1312, 1314, 1319, 1327, 1347, 1350, 1360, 1365, 1371, 1376, 1379, 1382, 1386, 1387, 1394, 1401, 1401, 1412, 1414, 1458, 1459, 1460, 1470, 1470, 1477, 1482, 1487, 1489, 1491, 1492, 1494, 1498, 1500, 1503, 1510, 1511, 1512, 1513, 2962, 3003, 3007, 3011, 3012, 3013, 3016, 3016, 3017, 3021, 3022, 3024, 3024, 3025, 3025, 3028, 3028, 3029, 3033, 3058, 3061, 3062, 3064, 3068, 3068, 3069, 3071, 3071, 3073, 3076, 3083, 3105, 3106, 3107, 3108, 3108, 3109, 3127
Zero-point energy: 1430 kJ/mol
Entropy at 298.15 K (vibrations below 60 cm^-1 counted as 60): 664.3 J/(mol K)
Rotational constants (GHz): 0.346, 0.183, 0.141

C[Si](C)(C)[C@@H]1C[C@@H]2CCCCSC[C@@H]2C[C@@H]1F, C14H27FSSi:

Harmonic vibrations (cm^-1): 33, 38, 69, 96, 101, 116, 149, 160, 166, 175, 180, 188, 189, 200, 213, 236, 245, 252, 266, 281, 313, 331, 361, 390, 402, 438, 484, 569, 620, 625, 653, 675, 679, 701, 703, 719, 752, 763, 769, 803, 819, 828, 850, 859, 866, 877, 884, 898, 906, 941, 966, 989, 1008, 1015, 1036, 1067, 1085, 1101, 1109, 1136, 1142, 1159, 1175, 1207, 1223, 1242, 1257, 1269, 1284, 1286, 1286, 1294, 1294, 1303, 1316, 1335, 1342, 1364, 1376, 1383, 1387, 1390, 1398, 1402, 1409, 1414, 1458, 1461, 1461, 1463, 1463, 1470, 1473, 1477, 1480, 1484, 1488, 1494, 1506, 2982, 2989, 3018, 3020, 3022, 3024, 3024, 3027, 3028, 3032, 3038, 3044, 3059, 3062, 3065, 3071, 3075, 3077, 3086, 3096, 3104, 3105, 3107, 3108, 3111, 3115, 3122
Zero-point energy: 1017 kJ/mol
Entropy at 298.15 K (vibrations below 60 cm^-1 counted as 60): 601.6 J/(mol K)
Rotational constants (GHz): 0.695, 0.221, 0.200